Computed conformers (gas phase, atoms numbered as in the SMILES, hydrogens last, machine-learned potential, ±0.4 kJ/mol)

**C(=C\c1cccs1)/c1cccs1**

conformer: shape | energy above the lowest (kJ/mol)
1: C1-C2-C3-C4 -180°; C2-C1-C8-C9 -180° | 0.0
2: C1-C2-C3-C4 0°; C2-C1-C8-C9 -180° | 4.9
3: C1-C2-C3-C4 1°; C2-C1-C8-C9 0° | 9.5

**CS(=O)(=O)/N=C/C=C/C(F)(F)F**

1: C1-S2-N5-C6 179°; N5-C6-C7-C8 -180°; C7-C8-C9-F10 -120° | 0.0
2: C1-S2-N5-C6 -179°; N5-C6-C7-C8 -2°; C7-C8-C9-F10 122° | 9.0